Distorted molecules: calculated positions (Å) and forces (eV/Å, ±0.009); atoms in the order of the SMILES, hydrogens last

C#CC=C=Cc1ccc(F)cc1

Energy above the relaxed shape: 0.308 eV

atom x y z Fx Fy Fz
C1 -2.276 -3.707 -2.000 -0.098 -0.123 -0.127
C2 -2.113 -3.101 -0.961 0.097 -0.525 -0.906
C3 -1.858 -2.402 0.243 -0.329 0.860 0.712
C4 -1.667 -1.091 0.295 0.664 1.600 0.036
C5 -1.389 0.236 0.370 -0.784 -3.642 -0.078
C6 -0.075 0.799 0.359 2.287 -0.512 -0.418
C7 1.115 -0.003 0.222 -0.309 1.693 0.121
C8 2.392 0.613 0.153 -1.950 -0.711 0.381
C9 2.466 1.991 0.260 0.125 -0.547 -0.129
F10 3.703 2.540 0.237 -0.664 0.186 0.014
C11 1.316 2.761 0.376 1.770 2.189 -0.026
C12 0.077 2.179 0.417 -0.053 -0.397 0.063
H13 -2.442 -4.249 -2.923 0.116 0.409 0.686
H14 -1.952 -2.933 1.193 0.128 -0.025 -0.282
H15 -2.232 0.865 0.451 -0.767 0.838 0.085
H16 1.003 -1.073 0.180 0.140 -0.163 -0.072
H17 3.250 -0.014 0.079 0.586 -0.070 -0.098
H18 1.473 3.879 0.418 -0.423 -1.398 0.010
H19 -0.781 2.802 0.506 -0.538 0.339 0.029

Bond to hydrogen, length, relaxed length, force on H away from its neighbour:
C1–H13 1.083 1.062 -0.807
C3–H14 1.092 1.085 -0.244
C5–H15 1.055 1.086 1.119
C7–H16 1.077 1.081 0.150
C8–H17 1.065 1.079 0.520
C11–H18 1.130 1.079 -1.442
C12–H19 1.064 1.081 0.635

C[S@](=O)[C@@H]1C[C@@H]1c1ccncc1

Energy above the relaxed shape: 6.622 eV

atom x y z Fx Fy Fz
C1 -2.143 1.957 -2.052 -8.929 -7.867 5.356
S2 -1.281 1.364 -0.430 3.091 3.384 -3.754
O3 -0.782 2.744 -0.013 -0.846 -1.529 0.929
C4 0.232 0.728 -1.515 -3.431 -6.126 6.332
C5 -0.048 -0.832 -1.750 3.392 2.485 -0.031
C6 1.152 -0.398 -0.819 -11.070 0.677 3.831
C7 0.830 -0.702 0.765 3.105 -0.311 -2.432
C8 1.188 0.342 1.721 -3.039 -3.761 2.272
C9 0.904 0.041 3.068 0.129 -7.604 -7.122
N10 0.697 -1.389 3.413 0.155 7.130 4.250
C11 0.413 -2.230 2.583 1.565 -2.930 -7.540
C12 0.677 -2.071 1.091 -0.630 9.185 8.189
H13 -3.177 2.444 -1.588 2.943 -0.793 -1.465
H14 -1.525 2.531 -2.503 3.951 3.638 -3.361
H15 -2.645 0.799 -2.548 1.934 3.789 0.811
H16 0.573 1.176 -2.320 1.310 2.784 -3.473
H17 0.347 -1.021 -2.721 -0.326 -0.802 -0.685
H18 -0.921 -1.365 -1.434 -0.146 0.035 0.449
H19 2.040 -0.346 -1.128 6.960 -0.228 -2.321
H20 1.297 1.310 1.428 0.610 2.507 -0.969
H21 1.073 0.575 3.832 1.029 4.153 5.419
H22 0.372 -3.235 2.821 -0.668 -1.985 1.240
H23 0.574 -2.642 0.365 -1.090 -5.829 -5.926

Bond to hydrogen, length, relaxed length, force on H away from its neighbour:
C1–H13 1.234 1.087 -3.331
C1–H14 0.956 1.090 6.321
C1–H15 1.356 1.087 -4.248
C4–H16 0.982 1.083 4.570
C5–H17 1.065 1.078 0.646
C5–H18 1.071 1.081 0.234
C6–H19 0.942 1.083 7.312
C8–H20 1.017 1.080 2.730
C9–H21 0.947 1.081 6.895
C11–H22 1.034 1.082 2.242
C12–H23 0.929 1.081 8.331

CS/C=C(/O)CSC

Energy above the relaxed shape: 0.652 eV

atom x y z Fx Fy Fz
C1 -1.568 2.473 -0.148 0.713 0.740 1.162
S2 -1.949 0.879 -0.857 -1.396 -0.002 0.290
C3 -0.397 0.444 -1.385 2.848 -0.722 -1.494
C4 0.253 -0.739 -1.122 -0.690 1.904 0.333
O5 1.463 -1.056 -1.690 -3.145 4.206 -2.855
C6 -0.309 -1.692 -0.124 0.256 0.375 1.053
S7 0.970 -2.320 1.028 -0.373 -0.902 -0.758
C8 1.368 -0.832 1.861 3.231 0.512 -1.040
H9 -1.081 3.161 -0.879 -0.351 -0.589 0.569
H10 -0.908 2.305 0.750 -0.402 0.333 -1.019
H11 -2.481 2.945 0.255 0.246 -0.309 -0.481
H12 0.079 1.151 -2.114 -0.330 -0.761 0.677
H13 1.819 -1.690 -1.189 2.301 -3.964 3.055
H14 -0.658 -2.541 -0.660 -0.500 -0.963 -0.156
H15 -1.124 -1.249 0.500 0.591 -0.260 -0.863
H16 2.259 -1.051 2.498 -1.093 0.120 -0.017
H17 1.759 -0.058 1.172 -0.304 -0.404 0.031
H18 0.550 -0.422 2.334 -1.602 0.689 1.513

Bond to hydrogen, length, relaxed length, force on H away from its neighbour:
C1–H9 1.116 1.089 -0.889
C1–H10 1.127 1.087 -1.097
C1–H11 1.104 1.087 -0.511
C3–H12 1.122 1.084 -1.060
O5–H13 0.883 0.969 5.507
C6–H14 1.063 1.092 1.012
C6–H15 1.118 1.087 -1.016
C8–H16 1.117 1.087 -0.905
C8–H17 1.108 1.088 -0.409
C8–H18 1.030 1.089 2.241

C[C@H]1NC(=O)[C@@H]1c1ccc(N)cc1

Energy above the relaxed shape: 2.457 eV

atom x y z Fx Fy Fz
C1 0.224 0.219 3.433 4.025 -1.015 0.063
C2 -0.519 0.192 2.181 -3.596 0.035 -0.565
N3 -1.712 1.129 2.213 -2.429 -0.090 1.752
C4 -1.376 1.889 1.132 0.151 -0.621 -0.164
O5 -1.864 2.777 0.482 -0.256 -0.031 0.470
C6 -0.119 1.079 1.005 3.340 -0.927 -0.864
C7 0.199 0.341 -0.247 -5.178 -0.710 -2.746
C8 -0.900 -0.119 -1.131 1.522 0.100 0.860
C9 -0.594 -0.920 -2.329 -11.425 3.922 5.519
C10 0.561 -1.204 -2.668 10.421 -1.160 -2.828
N11 0.838 -1.923 -3.822 2.160 -0.095 -2.215
C12 1.685 -0.700 -1.951 -0.011 0.534 1.216
C13 1.399 0.044 -0.760 5.651 -1.184 -0.179
H14 1.229 -0.405 3.260 -2.117 0.994 0.623
H15 -0.292 -0.141 4.294 -0.445 -0.615 0.352
H16 0.592 1.201 3.696 -0.103 0.466 -0.167
H17 -0.880 -0.848 1.914 0.644 1.155 0.054
H18 -2.584 1.143 2.816 1.541 -0.001 -1.063
H19 0.795 1.601 1.291 -0.093 0.489 -0.004
H20 -1.953 0.159 -0.826 1.246 -0.551 -0.722
H21 -1.556 -1.186 -2.807 1.083 -0.220 -0.334
H22 1.830 -1.693 -4.273 -3.277 -0.612 1.281
H23 0.062 -1.825 -4.481 0.811 -0.189 -0.004
H24 2.778 -0.872 -2.293 -2.164 0.245 0.683
H25 2.344 0.263 -0.133 -1.502 0.081 -1.021

Bond to hydrogen, length, relaxed length, force on H away from its neighbour:
C1–H14 1.196 1.089 -2.389
C1–H15 1.066 1.091 0.707
C1–H16 1.081 1.089 0.348
C2–H17 1.133 1.090 -1.278
N3–H18 1.060 1.007 -1.872
C6–H19 1.091 1.090 0.155
C8–H20 1.131 1.082 -1.490
C9–H21 1.107 1.083 -0.744
N11–H22 1.114 1.007 -3.564
N11–H23 1.023 1.007 -0.631
C12–H24 1.158 1.082 -2.280
C13–H25 1.155 1.082 -1.768